Bond strengths of CN=NCc1ccc([N+](=O)[O-])cc1, computed (isolated molecules, 298.15 K, ±2 kJ/mol):

bond: radicals formed; bond dissociation enthalpy (kJ/mol)
C-N: methyl radical ([CH3]) + [N]=NCc1ccc([N+](=O)[O-])cc1; 226
C-N: CN=[N] + [CH2]c1ccc([N+](=O)[O-])cc1; 169
C-C: [CH2]N=NC + O=[N+]([O-])c1cc[c]cc1; 381
C-H: [CH2]N=NCc1ccc([N+](=O)[O-])cc1 + hydrogen atom ([H]); 372
C-H: CN=N[CH]c1ccc([N+](=O)[O-])cc1 + hydrogen atom ([H]); 327
C-H: CN=NCc1[c]cc([N+](=O)[O-])cc1 + hydrogen atom ([H]); 476
C-H: CN=NCc1c[c]c([N+](=O)[O-])cc1 + hydrogen atom ([H]); 484
C-N: CN=NCc1cc[c]cc1 + O=[N+][O-]; 309